**Reaction enthalpies from bond strengths (calculated, gas phase, 298.15 K, bond dissociation enthalpies in kJ/mol, ±2 kJ/mol)**

O=P(O)(O)c1ncccc1O + C → CO + O=P(O)(O)c1ccccn1; broken O-C in O=P(O)(O)c1ncccc1O 498, C-H in C 438; formed O-C in CO 384, C-H in O=P(O)(O)c1ccccn1 479; ΔH 936 - 863 = 73 kJ/mol

CBC(F)F + [H][H] → CBCF + F; broken C-F in CBC(F)F 422, H-H in [H][H] 435; formed C-H in CBCF 363, F-H in F 570; ΔH 857 - 933 = -76 kJ/mol

CN(C)c1ccc(O)cc1 + [H][H] → CNC + Oc1ccccc1; broken N-C in CN(C)c1ccc(O)cc1 391, H-H in [H][H] 435; formed N-H in CNC 393, C-H in Oc1ccccc1 476; ΔH 826 - 869 = -43 kJ/mol

O=C(Cl)CCc1ccccc1 + OO → OCCc1ccccc1 + O=C(O)Cl; broken C-C in O=C(Cl)CCc1ccccc1 367, O-O in OO 210; formed C-O in OCCc1ccccc1 400, C-O in O=C(O)Cl 432; ΔH 577 - 832 = -255 kJ/mol